Conformers, computed (gas phase, atoms numbered as in the SMILES, hydrogens last, machine-learned potential, ±0.4 kJ/mol):

CC(=O)c1ccnc2ncccc12:

conformer	shape	energy above the lowest (kJ/mol)
1	C1-C2-C4-C5 21°	0.00
2	C1-C2-C4-C5 136°	9.91

CC(C)(C)c1cc(NS(=O)(=O)c2nncc3cnccc23)c[nH]1:

conformer	shape	energy above the lowest (kJ/mol)
1	C1-C2-C5-C6 -4°; C6-C7-N8-S9 -105°; C7-N8-S9-O10 176°; N8-S9-C12-N13 32°	0.00
2	C1-C2-C5-C6 116°; C6-C7-N8-S9 -102°; C7-N8-S9-O10 175°; N8-S9-C12-N13 32°	0.00
3	C1-C2-C5-C6 118°; C6-C7-N8-S9 -81°; C7-N8-S9-O10 46°; N8-S9-C12-N13 -23°	0.45
4	C1-C2-C5-C6 -2°; C6-C7-N8-S9 81°; C7-N8-S9-O10 -178°; N8-S9-C12-N13 21°	0.50
5	C1-C2-C5-C6 -3°; C6-C7-N8-S9 82°; C7-N8-S9-O10 -177°; N8-S9-C12-N13 18°	0.66

CS[C@@H](O)/C=C/C(=O)c1ccc(C(F)(F)F)cc1:

conformer	shape	energy above the lowest (kJ/mol)
1	C1-S2-C3-O4 -67°; S2-C3-O4-H23 -47°; S2-C3-C5-C6 -118°; C5-C6-C7-O8 -13°; C6-C7-C9-C10 -18°	0.00
2	C1-S2-C3-O4 -66°; S2-C3-O4-H23 -47°; S2-C3-C5-C6 -117°; C5-C6-C7-O8 6°; C6-C7-C9-C10 16°	0.55
3	C1-S2-C3-O4 -61°; S2-C3-O4-H23 -50°; S2-C3-C5-C6 -114°; C5-C6-C7-O8 154°; C6-C7-C9-C10 148°	5.13
4	C1-S2-C3-O4 64°; S2-C3-O4-H23 47°; S2-C3-C5-C6 -126°; C5-C6-C7-O8 -9°; C6-C7-C9-C10 -19°	5.34
5	C1-S2-C3-O4 64°; S2-C3-O4-H23 51°; S2-C3-C5-C6 -125°; C5-C6-C7-O8 153°; C6-C7-C9-C10 148°	7.74

CCN1CCCCC[C@@H]1CNc1ccncn1:

conformer	shape	energy above the lowest (kJ/mol)
1	C1-C2-N3-C4 151°; C8-C9-C10-N11 -74°; C9-C10-N11-C12 91°; C10-N11-C12-C13 22°	0.00
2	C1-C2-N3-C4 79°; C8-C9-C10-N11 -72°; C9-C10-N11-C12 110°; C10-N11-C12-C13 -169°	0.04
3	C1-C2-N3-C4 -67°; C8-C9-C10-N11 172°; C9-C10-N11-C12 -74°; C10-N11-C12-C13 165°	1.15
4	C1-C2-N3-C4 63°; C8-C9-C10-N11 171°; C9-C10-N11-C12 -75°; C10-N11-C12-C13 164°	2.41
5	C1-C2-N3-C4 61°; C8-C9-C10-N11 -68°; C9-C10-N11-C12 -178°; C10-N11-C12-C13 170°	10.27

C[C@@H]1CCC[C@@H](C2CC2)N1:

conformer	shape	energy above the lowest (kJ/mol)
1	C5-C6-C7-C8 -89°; C1 on C2 equatorial; C7 on C6 axial	0.00
2	C5-C6-C7-C8 47°; C1 on C2 axial; C7 on C6 equatorial	4.40
3	C5-C6-C7-C8 7°; C1 on C2 equatorial; C7 on C6 axial	8.88
4	C5-C6-C7-C8 -85°	11.92
5	C5-C6-C7-C8 -86°	14.20

C[C@@H]1CCC[C@H](C2CC2)N1:

conformer	shape	energy above the lowest (kJ/mol)
1	C5-C6-C7-C8 155°; C1 on C2 equatorial; C7 on C6 equatorial	0.00
2	C5-C6-C7-C8 -77°; C1 on C2 equatorial; C7 on C6 equatorial	6.71
3	C5-C6-C7-C8 87°; C1 on C2 equatorial; C7 on C6 equatorial	9.26
4	C5-C6-C7-C8 -45°; C1 on C2 equatorial; C7 on C6 equatorial	10.93
5	C5-C6-C7-C8 -166°; C1 on C2 equatorial; C7 on C6 equatorial	11.10